Effects of one substituent (calculated, gas phase, 298.15 K, ±2 kJ/mol)

Deprotonation enthalpy

substituent     molecule                     product                      deprotonation enthalpy (kJ/mol)
bromo           CC(=O)c1ccc(Br)[nH]1         CC(=O)c1ccc(Br)[n-]1         1403.3
acetyl          CC(=O)c1ccc(C(C)=O)[nH]1     CC(=O)c1ccc(C(C)=O)[n-]1     1405.1
dihydroxyboryl  CC(=O)c1ccc(B(O)O)[nH]1      CC(=O)c1ccc(B(O)O)[n-]1      1418.5
hydroxy         CC(=O)c1ccc(O)[nH]1          CC(=O)c1ccc(O)[n-]1          1424.2
benzyl          CC(=O)c1ccc(Cc2ccccc2)[nH]1  CC(=O)c1ccc(Cc2ccccc2)[n-]1  1438.0
allyl           C=CCc1ccc(C(C)=O)[nH]1       C=CCc1ccc(C(C)=O)[n-]1       1446.7
isopropyl       CC(=O)c1ccc(C(C)C)[nH]1      CC(=O)c1ccc(C(C)C)[n-]1      1447.9
ethyl           CCc1ccc(C(C)=O)[nH]1         CCc1ccc(C(C)=O)[n-]1         1451.3

substituent    molecule              product                   deprotonation enthalpy (kJ/mol)
4-pyridyl      O=C(Cc1ccncc1)CC(O)S  O=C([CH-]c1ccncc1)CC(O)S  1372.5
bromo          O=C(CBr)CC(O)S        O=C([CH-]Br)CC(O)S        1424.4
hydroxy        O=C(CO)CC(O)S         O=C([CH-]O)CC(O)S         1435.7
methoxymethyl  COCCC(=O)CC(O)S       COC[CH-]C(=O)CC(O)S       1442.2
methoxy        COCC(=O)CC(O)S        CO[CH-]C(=O)CC(O)S        1454.8
H              CC(=O)CC(O)S          [CH2-]C(=O)CC(O)S         1466.9

Esterification with methanol with CO

substituent    molecule                product                      reaction enthalpy (kJ/mol)
H              O=C(O)CCB(O)O           COC(=O)CCB(O)O + O           -27.8
hydroxymethyl  O=C(O)C(CO)CB(O)O       COC(=O)C(CO)CB(O)O + O       -26.7
chloromethyl   O=C(O)C(CCl)CB(O)O      COC(=O)C(CCl)CB(O)O + O      -26.1
acetoxy        CC(=O)OC(CB(O)O)C(=O)O  COC(=O)C(CB(O)O)OC(C)=O + O  -24.3
cyano          N#CC(CB(O)O)C(=O)O      COC(=O)C(C#N)CB(O)O + O      -23.6
allyl          C=CCC(CB(O)O)C(=O)O     C=CCC(CB(O)O)C(=O)OC + O     -22.4
isopropenyl    C=C(C)C(CB(O)O)C(=O)O   C=C(C)C(CB(O)O)C(=O)OC + O   -17.1
chloro         O=C(O)C(Cl)CB(O)O       COC(=O)C(Cl)CB(O)O + O       -16.5